# Computed geometry (gas phase, Å, at the energy minimum)

38
C13H22N2O
C -0.298 -0.849 1.096
C 2.239 -0.490 0.928
H -3.596 -0.629 2.010
N 2.784 1.445 -1.193
H -2.755 -1.911 1.185
H 0.705 0.907 0.376
H 4.341 0.016 1.074
H -1.602 0.908 -1.134
H -3.799 0.674 -0.050
C -2.912 -0.829 1.183
H -4.627 -0.865 -0.089
H -0.135 -1.589 1.890
H -0.350 -1.584 -2.329
C 3.388 1.502 -0.056
H -1.646 0.324 -2.769
C -1.590 -0.099 1.458
H -1.606 0.867 0.950
H -2.841 -1.808 -1.538
H 4.421 4.190 -1.277
H 2.297 -0.953 -0.056
H 0.483 -0.227 -1.612
C 3.934 3.249 -1.105
C 0.867 0.139 1.136
H -1.195 -2.333 -0.167
H -3.702 -0.454 -2.215
C -0.403 -0.858 -1.513
H -1.528 0.135 2.523
H 3.294 1.073 1.998
C -3.635 -0.407 -0.098
O 4.143 2.627 0.079
N 3.148 2.608 -1.893
C -2.981 -0.728 -1.443
C -0.347 -1.647 -0.209
H 0.856 0.651 2.104
H 0.535 -2.290 -0.243
C 3.373 0.522 1.060
H 2.396 -1.279 1.666
C -1.655 -0.005 -1.728

Structure: c1nnc(CCCC2CCCCCCC2)o1

49
C17H25N5OS
N -0.199 -1.491 -3.238
N -3.071 2.767 1.491
H -1.570 -1.060 0.525
H -2.085 -2.727 0.469
H -0.866 -3.091 -4.293
H 2.385 0.666 4.004
N -0.964 -2.582 -3.437
C -0.538 -1.099 -2.022
H 1.749 -2.206 0.863
C 3.185 1.231 2.086
H 1.287 -1.438 3.203
C -1.756 -2.870 -2.383
O -0.003 0.008 -1.444
H 0.691 2.435 -1.695
N -1.979 1.580 0.004
C 2.935 1.053 0.585
H -2.418 -3.719 -2.390
S 2.596 -0.759 -1.517
H 4.168 0.814 2.328
H 3.007 -1.426 2.850
H 3.804 1.437 0.041
H 1.837 2.888 0.431
C 2.054 -0.947 2.604
C 1.291 0.412 -1.935
C -3.823 0.036 -0.766
C -1.911 2.582 0.922
H -4.889 0.222 -0.879
H 3.782 -0.905 0.465
H 0.817 1.477 0.610
C 1.533 1.807 -1.395
H -1.234 1.191 -0.560
C 2.812 -0.440 0.261
C -3.272 1.153 0.049
C 2.137 0.536 2.950
H 3.229 2.297 2.320
C -3.612 -1.338 -0.125
C 1.717 1.848 0.117
H 1.262 0.411 -3.024
N -3.944 1.852 0.931
H -3.377 0.050 -1.763
H -4.177 -2.077 -0.697
H -4.027 -1.323 0.884
C 1.762 -1.146 1.119
H 2.424 2.200 -1.886
H -1.016 3.141 1.131
H 0.771 -0.755 0.881
H 1.157 0.999 2.802
C -1.512 -1.918 -1.413
C -2.146 -1.777 -0.064

Structure: c1nnc(CCCc2c[nH]nc2O[C@H]2CC[C@H]3CCCC[C@H]3S2)[nH]1

49
C17H25N5OS
H 2.493 -0.718 4.531
C -0.839 4.481 -1.111
C 2.139 0.220 -1.583
H -0.491 2.708 -3.190
H 2.881 0.914 -1.976
H -1.639 -3.217 3.233
C 0.751 0.551 -2.140
C -0.563 -3.131 -2.093
N -1.561 -4.561 -0.821
C 0.921 2.700 -0.789
N 1.853 -0.827 3.768
C -1.662 -2.957 2.173
H -1.705 1.538 -2.704
C -1.302 -1.476 2.021
O 1.206 -0.595 0.433
H -1.368 -1.183 0.971
C -0.723 -3.907 1.425
H -0.552 1.196 -0.550
C 1.199 -0.751 1.781
C -0.822 -3.796 -0.056
N 2.278 -0.552 2.519
H -2.500 3.880 -2.360
H -0.975 -4.935 1.678
H -2.043 -0.878 2.552
H -2.682 -3.120 1.823
H 0.436 -2.128 -0.488
N -0.166 -2.874 -0.817
H -0.219 -2.578 -2.949
C 0.068 -1.150 2.525
S 1.990 1.997 0.513
C -1.027 2.305 -2.324
C -1.801 3.431 -1.653
H -0.294 4.937 -1.943
N -1.397 -4.134 -2.126
H -1.384 5.282 -0.611
H 0.870 0.854 -3.183
C 2.212 0.305 -0.076
H 0.307 -3.731 1.741
H -2.395 3.027 -0.829
C 0.146 3.844 -0.138
H 0.070 -1.429 4.748
H 1.560 3.104 -1.581
H 0.126 -0.343 -2.152
H -0.400 3.441 0.719
H 2.440 -0.781 -1.899
C 0.553 -1.186 3.817
H 3.178 -0.014 0.306
H 0.845 4.587 0.251
C -0.011 1.650 -1.387

Structure: c1nnc(CCCc2c[nH]nc2O[C@H]2CC[C@@H]3CCCC[C@H]3S2)[nH]1

21
C7H8N4OS
H 0.251 -1.278 -2.032
N -1.632 -3.624 0.719
H -1.062 -0.431 2.051
O 0.769 2.623 -0.764
N -0.373 1.825 0.943
C 0.945 3.396 0.332
H -1.399 0.138 -0.824
C 0.601 -0.519 -1.332
N -0.587 -3.124 0.160
H -0.689 0.986 -2.197
C -0.476 0.565 -1.215
C -1.100 -1.395 1.569
H 1.576 4.261 0.247
C -0.247 -1.876 0.609
S -2.279 -2.563 1.853
C 0.933 -1.183 0.007
H 1.308 -0.440 0.711
C -0.073 1.660 -0.302
N 0.303 2.981 1.364
H 1.510 -0.084 -1.751
H 1.721 -1.919 -0.148

Structure: c1nnc(CCCc2csnn2)o1

34
C11H17N3OS2
H -0.962 -2.069 -2.401
H -1.530 -0.455 -2.804
C -0.929 -0.707 -0.753
C 2.253 -1.517 2.021
O -0.748 0.686 -0.493
H 0.697 -0.867 -3.820
H 0.717 -1.637 3.520
H 2.403 -0.440 2.194
H 3.371 -1.690 0.321
C -1.834 1.489 -0.884
C 0.067 -1.461 0.122
C 0.854 -1.899 2.471
S -0.543 3.116 1.018
H -1.917 1.590 -1.969
H -1.190 -1.499 1.870
C -1.625 2.846 -0.295
H 3.006 -2.055 2.596
H 0.814 0.415 -2.615
H 1.656 -0.042 -0.166
S 1.895 -1.624 -1.946
H -1.942 -0.986 -0.434
H -0.068 -2.529 -0.070
C -1.047 4.756 0.947
H -0.657 5.511 1.610
N -2.255 3.906 -0.698
C 1.512 -1.130 -0.243
H -0.117 -0.110 1.783
H -2.775 1.070 -0.508
C -0.774 -1.006 -2.240
N -1.924 5.023 0.026
C -0.177 -1.186 1.606
C 0.611 -0.646 -2.757
H 0.739 -2.981 2.377
N 2.419 -1.872 0.614

Structure: c1nnc(CO[C@H]2CCS[C@@H]3NCCC[C@H]32)s1